# Bond dissociation enthalpy by substituent (computed, isolated molecules, 298.15 K, from a machine-learned potential, ±0.03 eV)

substituent: molecule; product; bond dissociation enthalpy (eV)
methyl: Cc1cccc(Cc2ccccc2)c1; Cc1c[c]cc(Cc2ccccc2)c1 + [H]; 4.871
hydroxymethyl: OCc1cccc(Cc2ccccc2)c1; OCc1c[c]cc(Cc2ccccc2)c1 + [H]; 4.872
isopropenyl: C=C(C)c1cccc(Cc2ccccc2)c1; C=C(C)c1c[c]cc(Cc2ccccc2)c1 + [H]; 4.873
carbamoyl: NC(=O)c1cccc(Cc2ccccc2)c1; NC(=O)c1c[c]cc(Cc2ccccc2)c1 + [H]; 4.888
trifluoromethyl: FC(F)(F)c1cccc(Cc2ccccc2)c1; FC(F)(F)c1c[c]cc(Cc2ccccc2)c1 + [H]; 4.905